## Tautomers, calculated (gas phase, 298.15 K, ±1.5 to 4 kJ/mol)

tautomer A,tautomer B,ΔH (A to B) (kJ/mol),ΔG (A to B) (kJ/mol),B at equilibrium (%)
CC(C)(CC(F)F)N1C2=C(CC(=S)C(F)=N2)CC1C(F)(F)F,CC(C)(CC(F)F)N1c2nc(F)c(S)cc2CC1C(F)(F)F,-137.3,-140.1,>99
CC(C)(CC(F)F)N1C2=NC(F)=C(S)CC2=CC1C(F)(F)F,CC(C)(CC(F)F)N1c2nc(F)c(S)cc2CC1C(F)(F)F,-94.5,-94.9,>99
CC(C)(CC(F)F)N1C2=NC(F)C(S)=CC2=CC1C(F)(F)F,CC(C)(CC(F)F)N1c2nc(F)c(S)cc2CC1C(F)(F)F,-85.7,-87.9,>99
CC(C)(CC(F)F)N1C2=NC(F)C(=S)CC2=CC1C(F)(F)F,CC(C)(CC(F)F)N1c2nc(F)c(S)cc2CC1C(F)(F)F,-111.7,-115.1,>99
CN(C)COC(=O)C1=CC=CC(=S)C1,CN(C)COC(=O)c1cccc(S)c1,-102.6,-102.8,>99
CS(=O)(=O)c1cccc(NC(O)=CN)c1,CS(=O)(=O)c1cccc(NC(=O)CN)c1,-98.4,-97.5,>99
CS(=O)(=O)c1cccc(N=C(O)CN)c1,CS(=O)(=O)c1cccc(NC(=O)CN)c1,-52.6,-52.5,>99
CS(=O)(=O)c1cccc(NC(O)C=N)c1,CS(=O)(=O)c1cccc(NC(=O)CN)c1,-94.9,-96.6,>99
OC=CO[SiH2]CCO,O=CCO[SiH2]CCO,-20.6,-19.7,>99
Fc1ncc(=NC2CCCC2Cl)[nH]n1,Fc1ncc(NC2CCCC2Cl)nn1,-38.9,-40.5,>99
N=CCC(=O)OCC1CC1,NC=CC(=O)OCC1CC1,-39.2,-37.1,>99
N=CC=C(O)OCC1CC1,NC=CC(=O)OCC1CC1,-116.5,-116.3,>99
CC(C)(C)C=C(O)c1cccc(C(C)(C)C)c1,CC(C)(C)CC(=O)c1cccc(C(C)(C)C)c1,-51.2,-50.1,>99